**Computed bond strengths of CC(=O)NC1(OCc2cccc3cccnc23)CCCCNC1 (gas phase, 298.15 K, some bonds left out, ±3 kJ/mol)**

{"bond": "C-H", "radicals_formed": "CC(=O)NC1(OCc2cccc3c[c]cnc23)CCCCNC1 + hydrogen atom ([H])", "bond_dissociation_enthalpy_kj_per_mol": 477}
{"bond": "C-H", "radicals_formed": "CC(=O)NC1(OCc2cc[c]c3cccnc23)CCCCNC1 + hydrogen atom ([H])", "bond_dissociation_enthalpy_kj_per_mol": 474}
{"bond": "C-H", "radicals_formed": "CC(=O)NC1(OCc2[c]ccc3cccnc23)CCCCNC1 + hydrogen atom ([H])", "bond_dissociation_enthalpy_kj_per_mol": 473}
{"bond": "C-H", "radicals_formed": "CC(=O)NC1(OCc2cccc3[c]ccnc23)CCCCNC1 + hydrogen atom ([H])", "bond_dissociation_enthalpy_kj_per_mol": 471}
{"bond": "C-H", "radicals_formed": "CC(=O)NC1(OCc2c[c]cc3cccnc23)CCCCNC1 + hydrogen atom ([H])", "bond_dissociation_enthalpy_kj_per_mol": 467}
{"bond": "N-H", "radicals_formed": "CC(=O)[N]C1(OCc2cccc3cccnc23)CCCCNC1 + hydrogen atom ([H])", "bond_dissociation_enthalpy_kj_per_mol": 466}
{"bond": "C-H", "radicals_formed": "CC(=O)NC1(OCc2cccc3cc[c]nc23)CCCCNC1 + hydrogen atom ([H])", "bond_dissociation_enthalpy_kj_per_mol": 447}
{"bond": "C-C", "radicals_formed": "[CH2]OC1(NC(C)=O)CCCCNC1 + [c]1cccc2cccnc12", "bond_dissociation_enthalpy_kj_per_mol": 442}
{"bond": "C-H", "radicals_formed": "CC(=O)NC1(OCc2cccc3cccnc23)CC[CH]CNC1 + hydrogen atom ([H])", "bond_dissociation_enthalpy_kj_per_mol": 412}
{"bond": "C-H", "radicals_formed": "[CH2]C(=O)NC1(OCc2cccc3cccnc23)CCCCNC1 + hydrogen atom ([H])", "bond_dissociation_enthalpy_kj_per_mol": 412}
{"bond": "C-N", "radicals_formed": "CC([NH])=O + c1cnc2c(CO[C]3CCCCNC3)cccc2c1", "bond_dissociation_enthalpy_kj_per_mol": 410}
{"bond": "C-H", "radicals_formed": "CC(=O)NC1(OCc2cccc3cccnc23)C[CH]CCNC1 + hydrogen atom ([H])", "bond_dissociation_enthalpy_kj_per_mol": 408}
{"bond": "C-H", "radicals_formed": "CC(=O)NC1(OCc2cccc3cccnc23)[CH]CCCNC1 + hydrogen atom ([H])", "bond_dissociation_enthalpy_kj_per_mol": 406}
{"bond": "C-N", "radicals_formed": "acetyl radical (C[C]=O) + [NH]C1(OCc2cccc3cccnc23)CCCCNC1", "bond_dissociation_enthalpy_kj_per_mol": 406}
{"bond": "C-H", "radicals_formed": "CC(=O)NC1(OCc2cccc3cccnc23)[CH]NCCCC1 + hydrogen atom ([H])", "bond_dissociation_enthalpy_kj_per_mol": 405}
{"bond": "N-H", "radicals_formed": "CC(=O)NC1(OCc2cccc3cccnc23)CCCC[N]C1 + hydrogen atom ([H])", "bond_dissociation_enthalpy_kj_per_mol": 398}
{"bond": "C-H", "radicals_formed": "CC(=O)NC1(OCc2cccc3cccnc23)CCC[CH]NC1 + hydrogen atom ([H])", "bond_dissociation_enthalpy_kj_per_mol": 380}
{"bond": "C-O", "radicals_formed": "CC(=O)N[C]1CCCCNC1 + [O]Cc1cccc2cccnc12", "bond_dissociation_enthalpy_kj_per_mol": 369}
{"bond": "C-C", "radicals_formed": "methyl radical ([CH3]) + O=[C]NC1(OCc2cccc3cccnc23)CCCCNC1", "bond_dissociation_enthalpy_kj_per_mol": 366}
{"bond": "C-H", "radicals_formed": "CC(=O)NC1(O[CH]c2cccc3cccnc23)CCCCNC1 + hydrogen atom ([H])", "bond_dissociation_enthalpy_kj_per_mol": 357}